# Bond lengths and angles, calculated (gas phase, atoms numbered as in the SMILES, hydrogens last)

## C=C/C=C(\C(=O)[N+](=O)[O-])c1ccc([N+](=O)[O-])cc1

bond,length (Å)
C1=C2,1.341
C2-C3,1.446
C3=C4,1.354
C4-C5,1.474
C5=O6,1.189
C5-N7,1.540
N7=O8,1.214
N7-O9,1.220
C4-C10,1.478
C10:C11,1.398
C11:C12,1.388
C12:C13,1.385
C13-N14,1.469
N14=O15,1.222
N14-O16,1.221
C13:C17,1.386
C17:C18,1.386
C18:C10,1.398

angle,value (degrees)
C1-C2-C3,120.6
C2-C3-C4,127.9
C3-C4-C5,120.2
C3-C4-C10,121.7
C5-C4-C10,118.1
C4-C5-O6,130.3
C4-C5-N7,112.9
O6-C5-N7,116.8
C5-N7-O8,117.6
C5-N7-O9,115.0
O8-N7-O9,127.4
C4-C10-C11,120.1
C4-C10-C18,120.6
C11-C10-C18,119.3

## C=C/C=C(/C(=O)[N+](=O)[O-])c1ccccc1

bond,length (Å)
C1=C2,1.341
C2-C3,1.446
C3=C4,1.354
C4-C5,1.468
C5=O6,1.191
C5-N7,1.528
N7=O8,1.219
N7-O9,1.219
C4-C10,1.480
C10:C11,1.396
C11:C12,1.390
C12:C13,1.390
C13:C14,1.391
C14:C15,1.389
C15:C10,1.396

angle,value (degrees)
C1-C2-C3,121.4
C2-C3-C4,125.4
C3-C4-C5,119.7
C3-C4-C10,124.3
C5-C4-C10,116.0
C4-C5-O6,128.9
C4-C5-N7,114.3
O6-C5-N7,116.8
C5-N7-O8,116.5
C5-N7-O9,116.5
O8-N7-O9,127.0
C4-C10-C11,120.0
C4-C10-C15,120.7
C11-C10-C15,119.3

## C=C/C=C(\C(=O)[N+](=O)[O-])c1ccccc1

bond,length (Å)
C1=C2,1.341
C2-C3,1.447
C3=C4,1.353
C4-C5,1.474
C5=O6,1.190
C5-N7,1.541
N7=O8,1.220
N7-O9,1.215
C4-C10,1.477
C10:C11,1.397
C11:C12,1.388
C12:C13,1.392
C13:C14,1.390
C14:C15,1.390
C15:C10,1.397

angle,value (degrees)
C1-C2-C3,120.8
C2-C3-C4,128.0
C3-C4-C5,120.0
C3-C4-C10,122.0
C5-C4-C10,118.1
C4-C5-O6,130.4
C4-C5-N7,113.0
O6-C5-N7,116.6
C5-N7-O8,115.0
C5-N7-O9,117.6
O8-N7-O9,127.3
C4-C10-C11,120.6
C4-C10-C15,120.3
C11-C10-C15,119.1

## C=C/C=C(\C(=O)[N+](=O)[O-])c1ccco1

bond,length (Å)
C1=C2,1.341
C2-C3,1.444
C3=C4,1.356
C4-C5,1.473
C5=O6,1.189
C5-N7,1.537
N7=O8,1.216
N7-O9,1.219
C4-C10,1.451
C10:C11,1.364
C11:C12,1.428
C12:C13,1.354
C13:O14,1.359
O14:C10,1.362

angle,value (degrees)
C1-C2-C3,121.0
C2-C3-C4,127.2
C3-C4-C5,120.1
C3-C4-C10,122.2
C5-C4-C10,117.7
C4-C5-O6,129.7
C4-C5-N7,113.6
O6-C5-N7,116.6
C5-N7-O8,117.6
C5-N7-O9,115.1
O8-N7-O9,127.3
C4-C10-C11,133.1
C4-C10-O14,116.8
C11-C10-O14,110.1